Calculated conformers (gas phase, atoms numbered as in the SMILES, hydrogens last, from a machine-learned potential, ±0.4 kJ/mol)

O=C[C@@](O/C=N\O/C=N/O)(Oc1nnon1)C(F)(F)F:

conformer	shape	energy above the lowest (kJ/mol)
1	O1-C2-C3-O4 36°; C2-C3-O4-C5 36°; C3-O4-C5-N6 28°; C5-N6-O7-C8 -169°; N6-O7-C8-N9 162°	0.00
2	O1-C2-C3-O4 -63°; C2-C3-O4-C5 67°; C3-O4-C5-N6 -166°; C5-N6-O7-C8 179°; N6-O7-C8-N9 178°	9.16
3	O1-C2-C3-O4 -108°; C2-C3-O4-C5 61°; C3-O4-C5-N6 -175°; C5-N6-O7-C8 -179°; N6-O7-C8-N9 -173°	9.64
4	O1-C2-C3-O4 -135°; C2-C3-O4-C5 23°; C3-O4-C5-N6 -160°; C5-N6-O7-C8 168°; N6-O7-C8-N9 -10°	13.07
5	O1-C2-C3-O4 -101°; C2-C3-O4-C5 164°; C3-O4-C5-N6 170°; C5-N6-O7-C8 -178°; N6-O7-C8-N9 178°	15.40

O=C[C@@](O/C=N\O/C=N\O)(Oc1nnon1)C(F)(F)F:

conformer	shape	energy above the lowest (kJ/mol)
1	O1-C2-C3-O4 37°; C2-C3-O4-C5 37°; C3-O4-C5-N6 25°; C5-N6-O7-C8 -176°; N6-O7-C8-N9 175°	0.00
2	O1-C2-C3-O4 37°; C2-C3-O4-C5 -34°; C3-O4-C5-N6 141°; C5-N6-O7-C8 -178°; N6-O7-C8-N9 176°	7.26
3	O1-C2-C3-O4 -132°; C2-C3-O4-C5 23°; C3-O4-C5-N6 -169°; C5-N6-O7-C8 -180°; N6-O7-C8-N9 179°	13.03
4	O1-C2-C3-O4 -61°; C2-C3-O4-C5 68°; C3-O4-C5-N6 -168°; C5-N6-O7-C8 -179°; N6-O7-C8-N9 -180°	13.91

C[Si](C)(C)[C@@H]1C[C@@H]1CN:

conformer	shape	energy above the lowest (kJ/mol)
1	C1-Si2-C5-C6 39°; C6-C7-C8-N9 -140°; C7-C8-N9-H25 -170°	0.00
2	C1-Si2-C5-C6 -111°; C6-C7-C8-N9 85°; C7-C8-N9-H25 -61°	0.40
3	C1-Si2-C5-C6 134°; C6-C7-C8-N9 82°; C7-C8-N9-H25 -53°	0.44
4	C1-Si2-C5-C6 -8°; C6-C7-C8-N9 -24°; C7-C8-N9-H25 75°	4.35
5	C1-Si2-C5-C6 -111°; C6-C7-C8-N9 80°; C7-C8-N9-H25 59°	4.73

CS(=O)(=O)c1nscc1C(F)(F)F:

conformer	shape	energy above the lowest (kJ/mol)
1	C1-S2-C5-N6 19°; C8-C9-C10-F11 137°	0.00
2	C1-S2-C5-N6 76°; C8-C9-C10-F11 115°	5.26

C=C(C)CC(=S)OCC=O:

conformer	shape	energy above the lowest (kJ/mol)
1	C1-C2-C4-C5 122°; C2-C4-C5-S6 114°; C4-C5-O7-C8 177°; C5-O7-C8-C9 -76°; O7-C8-C9-O10 -5°	0.00
2	C1-C2-C4-C5 -113°; C2-C4-C5-S6 86°; C4-C5-O7-C8 178°; C5-O7-C8-C9 -78°; O7-C8-C9-O10 -8°	1.09
3	C1-C2-C4-C5 113°; C2-C4-C5-S6 109°; C4-C5-O7-C8 -179°; C5-O7-C8-C9 77°; O7-C8-C9-O10 5°	2.87
4	C1-C2-C4-C5 -112°; C2-C4-C5-S6 93°; C4-C5-O7-C8 -179°; C5-O7-C8-C9 78°; O7-C8-C9-O10 6°	4.73
5	C1-C2-C4-C5 -7°; C2-C4-C5-S6 99°; C4-C5-O7-C8 -179°; C5-O7-C8-C9 78°; O7-C8-C9-O10 5°	5.64

C=C(c1cccc(S[C@@H]2C[C@@H]3NCC[C@@]3(C)S2)c1)[N+](=O)[O-]:

conformer	shape	energy above the lowest (kJ/mol)
1	C1-C2-C3-C4 51°; C6-C7-S8-C9 92°; C7-S8-C9-C10 63°; C1-C2-N19-O20 10°	0.00
2	C1-C2-C3-C4 -130°; C6-C7-S8-C9 90°; C7-S8-C9-C10 63°; C1-C2-N19-O20 11°	6.95
3	C1-C2-C3-C4 -136°; C6-C7-S8-C9 90°; C7-S8-C9-C10 -177°; C1-C2-N19-O20 15°	8.33
4	C1-C2-C3-C4 41°; C6-C7-S8-C9 152°; C7-S8-C9-C10 -59°; C1-C2-N19-O20 -162°	10.91
5	C1-C2-C3-C4 42°; C6-C7-S8-C9 123°; C7-S8-C9-C10 -62°; C1-C2-N19-O20 17°	11.72